Computed electron affinities of radicals (gas phase, 298.15 K, from a machine-learned potential, ±0.02 eV)

radical: anion | electron affinity (eV)
- CN(Cc1ccc([NH])cc1)[N+](=O)[O-]: CN(Cc1ccc([NH-])cc1)[N+](=O)[O-] | 2.145
- COC(=O)[CH]N(C)[N+](=O)[O-]: COC(=O)[CH-]N(C)[N+](=O)[O-] | 2.176
- [CH2]C(=O)CCN=C=N: [CH2-]C(=O)CCN=C=N | 2.176
- CC(=O)[CH]CN=C=N: CC(=O)[CH-]CN=C=N | 2.248
- [C]#CCN=C=N: [C-]#CCN=C=N | 3.299
- [C]#CCCN=C=N: [C-]#CCCN=C=N | 3.312